Calculated conformers (gas phase, atoms numbered as in the SMILES, hydrogens last, ±0.1 kcal/mol)

CO[C@H]1O[C@H](Cl)[C@H]([Si](C)(C)C)[C@@H]1OCC(N)=O:

conformer: shape, ΔE (kcal/mol)
- 1: C1-O2-C3-O4 65°; C5-C7-Si8-C9 52°; C7-C12-O13-C14 170°; C12-O13-C14-C15 164°; O13-C14-C15-N16 -10°, 0.00
- 2: C1-O2-C3-O4 64°; C5-C7-Si8-C9 -178°; C7-C12-O13-C14 176°; C12-O13-C14-C15 -153°; O13-C14-C15-N16 12°, 2.20
- 3: C1-O2-C3-O4 156°; C5-C7-Si8-C9 50°; C7-C12-O13-C14 169°; C12-O13-C14-C15 163°; O13-C14-C15-N16 -10°, 2.93
- 4: C1-O2-C3-O4 71°; C5-C7-Si8-C9 163°; C7-C12-O13-C14 102°; C12-O13-C14-C15 85°; O13-C14-C15-N16 -2°; hydrogen bond N16-H···O2 2.11 Å, 4.09

CO[C@H]1O[C@H](Cl)[C@@H]([Si](C)(C)C)[C@H]1OCC(N)=O:

- 1: C1-O2-C3-O4 70°; C5-C7-Si8-C9 171°; C7-C12-O13-C14 -166°; C12-O13-C14-C15 -131°; O13-C14-C15-N16 2°, 0.00
- 2: C1-O2-C3-O4 69°; C5-C7-Si8-C9 171°; C7-C12-O13-C14 -169°; C12-O13-C14-C15 -124°; O13-C14-C15-N16 -4°, 0.01
- 3: C1-O2-C3-O4 67°; C5-C7-Si8-C9 -56°; C7-C12-O13-C14 -166°; C12-O13-C14-C15 -165°; O13-C14-C15-N16 12°, 0.60
- 4: C1-O2-C3-O4 66°; C5-C7-Si8-C9 47°; C7-C12-O13-C14 -175°; C12-O13-C14-C15 167°; O13-C14-C15-N16 -7°, 0.82